# Isomers, computed (isolated molecules, 298.15 K)

## C13H20N4O3 (±4 kJ/mol)

| isomer | enthalpy above the lowest of these (kJ/mol) |
| --- | --- |
| O=[N+]([O-])[C@H]1CC[C@H](CNc2cc[nH]c2)[C@@H]2[C@H]1C[C@H]2NO | 408 |
| CO[C@H]1OCNC[C@]1(C(=O)Nc1cccnc1)N(C)C | 20 |
| CC(C)(C)[C@H]1CO[C@H]2O[C@@H](C(=O)Nc3nc[nH]n3)[C@H]2C1 | 0 |

## C10H12BNO3 (±3 kJ/mol)

| isomer | enthalpy above the lowest of these (kJ/mol) |
| --- | --- |
| C=C(CO/C=C\B(O)O)c1ccncc1 | 135 |
| COc1ccc(/C=C/C=N/B(O)O)cc1 | 54 |
| O=C(CB(O)O)/N=C/Cc1ccccc1 | 0 |

## C11H22SSi (±1 kJ/mol)

| isomer | enthalpy above the lowest of these (kJ/mol) |
| --- | --- |
| C=C[C@H](S/C=C\C(C)C)[Si](C)(C)C | 0 |
| C=C[C@H](S/C=C/C(C)C)[Si](C)(C)C | 0 |

## C13H15N3O4S (±4 kJ/mol)

| isomer | enthalpy above the lowest of these (kJ/mol) |
| --- | --- |
| CS(=O)(=O)/C=C/[C@H](Cc1cncc(NO)c1)c1cnoc1 | 346 |
| CO/N=C(/SC)c1cc([C@](O)(CO)c2ccccn2)no1 | 288 |
| COC(=O)c1coc([C@H](COC2CNC2)c2cnsn2)c1 | 164 |
| NS(=O)(=O)[C@H]1CCOC[C@@H]1Oc1ccc2nccnc2c1 | 16 |
| O=S(=O)(Nc1ccc2cnc(CO)nc2c1)[C@H]1CCOC1 | 0 |

## C6H13NO2S (±1.9 kJ/mol)

| isomer | enthalpy above the lowest of these (kJ/mol) |
| --- | --- |
| C/N=C(\COC)C[S@](C)=O | 203 |
| CO[C@H]1CN(SC)CCO1 | 144 |
| CCNS(=O)(=O)CC1CC1 | 116 |
| CO/C(CS)=N/CCCO | 91 |
| CCCNC(=O)C[S@](C)=O | 28 |
| CSCN(C)C(=O)CCO | 15 |
| COC(=O)C[C@H](CN)SC | 11 |
| CS[C@](N)(O)CCC(C)=O | 0 |

## C6H7FO3 (±0.8 kJ/mol)

| isomer | enthalpy above the lowest of these (kJ/mol) |
| --- | --- |
| O=C(/C=C\[C@H](O)F)[C@@H]1CO1 | 5 |
| O=C(/C=C/[C@H](O)F)[C@@H]1CO1 | 2 |
| O=C(/C=C\[C@H](O)F)[C@H]1CO1 | 2 |
| O=C(/C=C/[C@H](O)F)[C@H]1CO1 | 0 |

## C13H16OS (±3 kJ/mol)

| isomer | enthalpy above the lowest of these (kJ/mol) |
| --- | --- |
| Cc1ccc(COC(=S)CC2CC2)cc1 | 33 |
| Cc1ccc(CC(=S)OCC2CC2)cc1 | 27 |
| C=CCCC(=S)OCc1ccc(C)cc1 | 4 |
| C=CCCOC(=S)Cc1ccc(C)cc1 | 0 |

## C11H14N2OS2 (±3 kJ/mol)

| isomer | enthalpy above the lowest of these (kJ/mol) |
| --- | --- |
| C(=C\[C@H]1CC[C@H]2SCO[C@H]2C1)/c1cnns1 | 131 |
| c1ccc(O[C@H]2CNC[C@H]3CSS[C@@H]32)nc1 | 0 |